Bond lengths and angles of CSc1n[nH]c2c1CCC2, calculated (gas phase, atoms numbered as in the SMILES, hydrogens last)

bond: length (Å)
- C1-S2: 1.798
- S2-C3: 1.745
- C3:N4: 1.334
- N4:N5: 1.362
- N5:C6: 1.346
- C6:C7: 1.366
- C7-C8: 1.497
- C8-C9: 1.555
- C9-C10: 1.555
- C7:C3: 1.412
- C10-C6: 1.492

angle: value (degrees)
- C1-S2-C3: 99.9
- S2-C3-N4: 122.6
- S2-C3-C7: 126.3
- N4-C3-C7: 111.1
- C3-N4-N5: 104.8
- N4-N5-C6: 111.7
- N5-C6-C7: 107.7
- N5-C6-C10: 138.3
- C7-C6-C10: 113.9
- C6-C7-C8: 111.2
- C6-C7-C3: 104.7
- C8-C7-C3: 143.9
- C7-C8-C9: 101.4
- C8-C9-C10: 107.7